Molecules heated until they break, 1.5 ps at each temperature, computed:

SMILES,first breaks at (K),bonds broken,pieces
N#CC12CC(c3ccccc3)(C1)C2,none up to 4000,none,C12H11N
Oc1ccc(OO[SiH2]C2CCC2[SiH2]OOc2ccc(O)cc2)cc1,1800,O–O,C10H15O4Si2 and C6H5O2
PPC12CC(PP)(C1)C2,2500,P–P,C5H10P3 and H2P
NBc1ccc(C2CC23CC3c2ccc(-c3ccccc3)cc2)cc1,4000,3 C–C,C14H12 and C9H10BN
O=C(ONN/N=N/[SiH3])c1ccc2c(c1)C1c3ccc(C(=O)ONN/N=N/[SiH3])cc3C2(C(=O)ONN/N=N/[SiH3])c2cc(C(=O)ONN/N=N/[SiH3])ccc21,1000,"3 N–H, 3 N–N and 3 N–O","C24H17N4O8Si, SiH4N2, 2 SiH3N2, H2N2, HN2 and N2 (nitrogen)"
COc1sc(C#C[SiH2]Br)c(BNNC(F)(F)F)c1PNP,2500,N–P,C8H10BBrF3N3OPSSi and H2P
O=[N+]([O-])SSc1ccc2ccc3cc(NNNNC4CCCCC4)cc4ccc1c2c34,1800,N–S,C22H23N4S2 and NO2
ONc1cc(NO)c(NO)c(NO)c1NO,2500,2 N–O,C6H9N5O3 and 2 HO
COC(F)(F)C(C)(C)B1NB(BC#CN)NB(C(=O)SSBr)N1C1CC1,2500,Br–S and C–S,"C11H19B4F2N4O2, S2 and Br"
FC(F)(F)c1csc(C(F)(F)F)c1,none up to 4000,none,C6H2F6S
C=CCC12CC3(N=NSSC(C)(C)C=C)CC(SSPCl)(C1)CC(C(=O)OC=O)(C2)C3,1800,C–N and N–S,"C15H19ClO3PS2, C5H9S2 and N2"
S[SiH2]NC1COCCOC(N[SiH2]S)CO1,3200,C–H and 2 C–O,C4H10NO3SSi and C2H8NSSi